**Bonds broken and formed (calculated, gas phase, 298.15 K, bond dissociation enthalpies in kJ/mol, ±2 kJ/mol)**

CC1CCN(CO)C(=O)C1 + Cl -> CC1CCN(CO)C(=O)C1Cl + [H][H]
Broken: C-H in CC1CCN(CO)C(=O)C1 394, Cl-H in Cl 431
Formed: C-Cl in CC1CCN(CO)C(=O)C1Cl 318, H-H in [H][H] 435
ΔH = 825 - 753 = 72 kJ/mol

[N-]=[N+]=NC(=O)C=CCl + N -> [N-]=[N+]=NC(=O)C=CN + Cl
Broken: C-Cl in [N-]=[N+]=NC(=O)C=CCl 399, N-H in N 449
Formed: C-N in [N-]=[N+]=NC(=O)C=CN 473, Cl-H in Cl 431
ΔH = 848 - 904 = -56 kJ/mol